## Enthalpies of isomers (calculated, isolated molecules, 298.15 K)

### C7H10O2 (±0.008 eV)

isomer: enthalpy above the lowest of these (eV)
- C=C(C)/C(O)=C/C(C)=O: 0.000
- C=C(C)/C(O)=C\C(C)=O: 0.594

### C11H23N3O2S (±0.03 eV)

- CN[C@@H]1NCC[C@H]2[C@@H]1CCCC[C@@H]2S(N)(=O)=O: 0.000
- CO[C@@]1(NCN)CSC[C@@H](N)C[C@@H]2COC[C@H]21: 1.158
- CO[C@@]12CC[C@H](SC)N[C@]1(NN)CCCCO2: 1.347
- CO[C@@H]1S[C@@H](C)[C@](NN)(OC)[C@H]2NCCC[C@H]12: 1.649